Conformers, computed (gas phase, atoms numbered as in the SMILES, hydrogens last, ±0.1 kcal/mol)

C=Cc1c(S(C)(=O)=O)nsc1N[C@H]1CCO[C@H]2CC[C@@H]12

conformer: shape | relative energy (kcal/mol)
1: C1-C2-C3-C4 152°; C3-C4-S5-C6 177°; S10-C11-N12-C13 24°; C11-N12-C13-C14 70°; N12 on C13 equatorial; C18 on C17 axial; C19 on C20 axial | 0.00
2: C1-C2-C3-C4 149°; C3-C4-S5-C6 174°; S10-C11-N12-C13 -21°; C11-N12-C13-C14 156°; hydrogen bond N12-H···O16 2.28 Å | 2.51
3: C1-C2-C3-C4 -152°; C3-C4-S5-C6 -177°; S10-C11-N12-C13 -23°; C11-N12-C13-C14 167° | 3.76
4: C1-C2-C3-C4 43°; C3-C4-S5-C6 61°; S10-C11-N12-C13 -19°; C11-N12-C13-C14 165° | 4.45

NC(=O)/C=C/C(=O)Cc1cccs1

1: H14-N1-C2-O3 -177°; N1-C2-C4-C5 -176°; C4-C5-C6-O7 0°; C5-C6-C8-C9 59°; C6-C8-C9-C10 -109° | 0.00
2: H14-N1-C2-O3 2°; N1-C2-C4-C5 178°; C4-C5-C6-O7 4°; C5-C6-C8-C9 -62°; C6-C8-C9-C10 -61° | 0.17
3: H14-N1-C2-O3 -170°; N1-C2-C4-C5 -176°; C4-C5-C6-O7 -176°; C5-C6-C8-C9 -74°; C6-C8-C9-C10 -44° | 0.66
4: H14-N1-C2-O3 -7°; N1-C2-C4-C5 -175°; C4-C5-C6-O7 -176°; C5-C6-C8-C9 -71°; C6-C8-C9-C10 132° | 1.17